Calculated reaction enthalpies from bond strengths (gas phase, 298.15 K, bond dissociation enthalpies in kcal/mol, from a machine-learned potential, ±0.5 kcal/mol)

CC(=O)c1sncc1C + C → CC(C)=O + Cc1cnsc1
Broken: C-C in CC(=O)c1sncc1C 101.7, C-H in C 104.7
Formed: C-C in CC(C)=O 84.2, C-H in Cc1cnsc1 117.0
ΔH = 206.4 - 201.2 = 5.2 kcal/mol